Reaction thermochemistry (calculated, isolated molecules, 298.15 K, machine-learned potential, ±0.04 eV)

{"reaction": "COC(=O)c1ccc2cccc(C(F)(F)F)c2c1 + O[N+](=O)[O-] ⇌ COC(=O)c1ccc2ccc([N+](=O)[O-])c(C(F)(F)F)c2c1 + O", "delta_h_ev": -0.833}
{"reaction": "COC(=O)c1ccc2cccc(C(F)(F)F)c2c1 + C ⇌ COC(=O)c1ccc2cccc(C)c2c1 + FC(F)F", "delta_h_ev": 0.155}
{"reaction": "COC(=O)c1ccc2cccc(C(F)(F)F)c2c1 + O[N+](=O)[O-] ⇌ COC(=O)c1cc2c(C(F)(F)F)cccc2cc1[N+](=O)[O-] + O", "delta_h_ev": -0.986}
{"reaction": "COC(=O)c1ccc2cccc(C(F)(F)F)c2c1 + O ⇌ CO + O=C(O)c1ccc2cccc(C(F)(F)F)c2c1", "delta_h_ev": 0.223}
{"reaction": "COC(=O)c1ccc2cccc(C)c2c1 + O ⇌ CO + Cc1cccc2ccc(C(=O)O)cc12", "delta_h_ev": 0.211}
{"reaction": "COC(=O)c1ccc2cccc(C)c2c1 + ClCl ⇌ Cc1cccc2ccc(C(=O)OCCl)cc12 + Cl", "delta_h_ev": -1.171}
{"reaction": "COC(=O)c1ccc2cccc(C)c2c1 + ClCl ⇌ COC(=O)c1ccc2cccc(CCl)c2c1 + Cl", "delta_h_ev": -1.159}
{"reaction": "COC(=O)c1ccc2cccc(C)c2c1 + C ⇌ COC=O + Cc1ccc2cccc(C)c2c1", "delta_h_ev": 0.433}
{"reaction": "COC(=O)c1ccc2cccc(C=O)c2c1 + ClCl ⇌ COC(=O)c1cc(Cl)c2cccc(C=O)c2c1 + Cl", "delta_h_ev": -1.232}
{"reaction": "COC(=O)c1ccc2cccc(C=O)c2c1 + O[N+](=O)[O-] ⇌ COC(=O)c1ccc2ccc([N+](=O)[O-])c(C=O)c2c1 + O", "delta_h_ev": -1.009}
{"reaction": "COC(=O)c1ccc2cccc(C=O)c2c1 + C#N ⇌ COC(=O)c1ccc2cccc(C(O)C#N)c2c1", "delta_h_ev": -0.433}
{"reaction": "COC(=O)c1ccc2cccc(C=O)c2c1 + O[N+](=O)[O-] ⇌ COC(=O)c1cc([N+](=O)[O-])c2cccc(C=O)c2c1 + O", "delta_h_ev": -1.092}